Calculated positions (Å), a relaxed molecule. Atoms in the order of the SMILES, hydrogens last

atom x y z
C1 -3.358 -0.361 -1.996
C2 -2.611 0.188 -1.026
C3 -3.190 1.113 0.002
C4 -1.189 -0.124 -0.972
C5 -0.331 0.349 -0.057
C6 1.089 -0.038 -0.112
O7 1.597 -0.761 -0.934
O8 1.777 0.531 0.903
C9 3.180 0.243 0.931
C10 3.417 -1.110 1.564
Cl11 5.172 -1.363 1.734
H12 -2.919 -1.024 -2.728
H13 -4.417 -0.158 -2.074
H14 -2.706 2.089 -0.038
H15 -4.255 1.250 -0.162
H16 -3.043 0.718 1.008
H17 -0.797 -0.790 -1.732
H18 -0.630 1.018 0.736
H19 3.584 0.267 -0.078
H20 3.626 1.029 1.532
H21 2.980 -1.157 2.557
H22 3.026 -1.908 0.941

Bonds of each atom but hydrogen, with their lengths:
C1: C2 1.342, H12 1.081, H13 1.081
C2: C1 1.342, C3 1.499, C4 1.457
C3: C2 1.499, H14 1.090, H15 1.086, H16 1.091
C4: C2 1.457, C5 1.341, H17 1.084
C5: C4 1.341, C6 1.473, H18 1.080
C6: C5 1.473, O7 1.207, O8 1.352
O7: C6 1.207
O8: C6 1.352, C9 1.433
C9: O8 1.433, C10 1.512, H19 1.087, H20 1.085
C10: C9 1.512, Cl11 1.781, H21 1.086, H22 1.085
Cl11: C10 1.781

Double bonds: C1=C2, C4=C5, C6=O7

SMILES: C=C(C)/C=C/C(=O)OCCCl